Molecules relaxed and distorted, computed positions (bohr). Atoms in the order of the SMILES, hydrogens last

# Nc1ccc(/C=C\[C@@H]2C[C@H]2Br)cc1

Relaxed:
25
positions
N 1.421 -7.332 3.482
C 1.326 -5.280 1.829
C 1.356 -2.807 2.745
C 1.144 -0.772 1.106
C 0.884 -1.128 -1.500
C 0.668 0.967 -3.302
C -0.486 3.196 -2.931
C -1.898 3.933 -0.643
C -3.470 6.318 -0.630
C -1.068 6.215 0.832
Br -1.173 6.089 4.440
C 0.907 -3.614 -2.398
C 1.101 -5.659 -0.774
H 2.111 -8.928 2.714
H 2.247 -6.953 5.153
H 1.565 -2.474 4.752
H 1.240 1.120 1.874
H 1.506 0.639 -5.142
H -0.434 4.572 -4.451
H -2.628 2.401 0.493
H -5.216 6.275 0.421
H -3.482 7.473 -2.316
H 0.550 7.267 0.181
H 0.750 -3.950 -4.411
H 1.082 -7.564 -1.520

0.3406 hartree higher:
25
positions
N 1.194 -7.403 3.365
C 1.440 -5.165 1.784
C 1.721 -3.098 2.741
C 1.372 -0.498 1.093
C 0.704 -1.153 -1.614
C 0.626 1.126 -3.044
C -0.569 3.379 -2.957
C -1.920 3.888 -0.516
C -3.717 6.098 -0.422
C -1.194 6.264 0.691
Br -1.459 6.522 4.441
C 0.866 -3.462 -2.589
C 0.935 -5.675 -0.722
H 1.955 -8.685 2.437
H 2.118 -6.969 5.102
H 1.768 -2.341 4.416
H 1.336 0.934 1.934
H 1.550 0.707 -5.023
H -0.282 4.644 -4.245
H -2.641 2.518 1.082
H -5.099 6.284 0.305
H -3.479 7.036 -1.950
H 0.464 7.089 0.131
H 0.758 -3.932 -4.800
H 0.944 -7.525 -1.945

# CC#C[C@@H]1COC(=O)[C@H]1c1ccncc1

Relaxed:
26
positions
C -7.785 -0.041 0.530
C -5.226 -0.748 -0.216
C -3.111 -1.312 -0.851
C -0.554 -2.025 -1.569
C -0.220 -4.856 -2.039
O 2.432 -5.313 -1.719
C 3.485 -3.488 -0.257
O 5.667 -3.502 0.313
C 1.459 -1.576 0.477
C 2.337 1.106 0.704
C 4.263 2.086 -0.795
C 4.883 4.627 -0.562
N 3.734 6.220 1.025
C 1.893 5.260 2.454
C 1.133 2.749 2.366
H -7.888 1.970 0.944
H -8.364 -1.078 2.211
H -9.119 -0.458 -0.976
H 0.013 -0.992 -3.264
H -1.269 -5.962 -0.654
H -0.738 -5.440 -3.934
H 0.690 -2.206 2.289
H 5.306 0.900 -2.088
H 6.384 5.422 -1.700
H 0.978 6.565 3.737
H -0.379 2.089 3.571

0.0278 hartree higher:
26
positions
C -7.763 -0.047 0.532
C -5.154 -0.702 -0.234
C -3.104 -1.266 -0.869
C -0.497 -2.077 -1.615
C -0.277 -4.838 -2.007
O 2.424 -5.339 -1.769
C 3.556 -3.517 -0.266
O 5.629 -3.476 0.330
C 1.440 -1.568 0.405
C 2.350 1.135 0.693
C 4.282 2.100 -0.816
C 4.909 4.666 -0.537
N 3.677 6.194 1.083
C 1.906 5.281 2.450
C 1.128 2.722 2.389
H -7.921 1.881 0.898
H -8.397 -1.124 2.207
H -9.170 -0.489 -0.941
H -0.040 -0.983 -3.295
H -1.228 -5.953 -0.698
H -0.676 -5.451 -3.865
H 0.726 -2.214 2.435
H 5.354 0.908 -2.121
H 6.348 5.429 -1.686
H 0.920 6.558 3.760
H -0.352 2.170 3.594

# C[C@@H](O)[C@H](O)c1ccco1

0.2474 hartree higher:
20
positions
C -0.588 -1.110 -4.300
C -0.755 1.704 -2.135
O -2.285 3.553 -3.867
C -1.821 1.301 0.206
O -2.075 3.447 1.321
C 0.138 -0.447 1.873
C -0.082 -2.971 2.676
C 2.705 -3.484 3.559
C 3.630 -1.445 3.179
O 2.309 0.418 1.986
H 1.145 -2.044 -3.209
H -0.283 -0.310 -6.035
H -2.627 -1.828 -3.748
H 1.322 2.396 -2.494
H -2.615 4.789 -2.710
H -3.680 -0.088 0.385
H -0.693 3.931 2.059
H -1.762 -4.074 2.323
H 2.532 -5.036 5.060
H 5.757 -1.081 3.989

Relaxed:
20
positions
C -0.591 -0.662 -4.083
C -0.778 1.706 -2.501
O -2.520 3.347 -3.694
C -1.684 1.182 0.190
O -2.119 3.534 1.444
C 0.074 -0.455 1.639
C -0.101 -2.796 2.660
C 2.301 -3.315 3.797
C 3.743 -1.242 3.387
O 2.425 0.527 2.063
H 0.801 -1.963 -3.305
H -0.041 -0.170 -6.001
H -2.420 -1.607 -4.158
H 1.083 2.616 -2.378
H -2.913 4.647 -2.484
H -3.518 0.249 0.088
H -0.515 4.138 2.045
H -1.739 -3.998 2.610
H 2.869 -4.995 4.789
H 5.646 -0.743 3.884

# CCCC(OC)(OC)c1ccncc1

0.0774 hartree higher:
31
positions
C 5.507 0.366 3.825
C 3.223 1.034 2.187
C 1.256 -1.154 2.196
C -1.121 -0.465 0.639
O -2.420 2.023 1.332
C -3.016 1.993 3.848
O -2.798 -2.359 0.972
C -5.118 -2.255 -0.314
C -0.430 -0.031 -2.117
C 0.311 -2.381 -3.495
C 1.024 -2.046 -6.099
N 1.180 0.181 -7.244
C 0.341 2.197 -5.939
C -0.318 2.050 -3.468
H 4.840 0.023 5.795
H 6.303 -1.473 3.363
H 7.062 1.889 3.934
H 2.678 2.706 2.730
H 3.903 1.268 0.115
H 0.462 -1.286 4.194
H 2.066 -2.805 1.527
H -4.183 3.787 4.091
H -1.443 2.297 5.113
H -4.072 0.440 4.384
H -6.373 -3.855 0.082
H -4.726 -2.148 -2.368
H -6.032 -0.513 0.300
H 0.439 -4.124 -2.508
H 1.461 -3.644 -7.033
H 0.325 3.900 -6.905
H -0.846 3.945 -2.415

Relaxed:
31
positions
C 5.487 0.317 3.853
C 3.273 1.017 2.157
C 1.241 -1.017 2.189
C -1.076 -0.378 0.594
O -2.191 1.937 1.287
C -2.935 2.109 3.855
O -2.758 -2.409 0.979
C -5.095 -2.184 -0.320
C -0.375 -0.132 -2.176
C 0.349 -2.276 -3.520
C 1.033 -2.027 -6.040
N 1.048 0.172 -7.284
C 0.351 2.210 -5.974
C -0.372 2.164 -3.446
H 4.871 0.072 5.805
H 6.349 -1.454 3.246
H 6.942 1.771 3.828
H 2.461 2.814 2.761
H 3.936 1.299 0.224
H 0.606 -1.377 4.119
H 2.003 -2.798 1.484
H -4.120 3.779 3.995
H -1.307 2.333 5.103
H -4.008 0.449 4.436
H -6.193 -3.839 0.192
H -4.820 -2.149 -2.364
H -6.104 -0.479 0.248
H 0.352 -4.112 -2.625
H 1.597 -3.670 -7.121
H 0.367 3.982 -6.998
H -0.922 3.876 -2.488

# ClC[C@H]1C=C[C@@H](c2ccccc2)C=C1

0.2722 hartree higher:
27
positions
Cl -6.133 -0.583 -0.114
C -5.774 -1.483 3.336
C -3.212 -1.578 4.207
C -1.822 -3.257 2.530
C 0.730 -2.838 1.256
C 1.941 -0.379 1.460
C 2.319 0.530 -1.205
C 0.109 0.883 -2.874
C 1.174 1.722 -5.716
C 3.740 1.866 -6.240
C 5.334 1.731 -4.592
C 4.976 1.093 -1.916
C 0.147 1.613 2.846
C -1.827 0.919 3.908
H -6.729 -3.717 3.374
H -6.910 -0.103 4.324
H -3.067 -2.212 5.967
H -2.127 -5.462 2.376
H 1.567 -4.206 0.316
H 3.496 -0.508 2.433
H -1.475 0.254 -2.395
H -0.614 2.058 -6.712
H 3.793 2.757 -8.260
H 7.173 2.378 -4.895
H 6.550 0.671 -0.806
H 0.669 3.508 2.917
H -3.030 2.435 4.966

Relaxed:
27
positions
Cl -6.319 -0.617 -0.057
C -5.896 -1.558 3.159
C -3.126 -1.531 3.959
C -1.582 -3.398 2.496
C 0.608 -2.842 1.390
C 1.793 -0.263 1.415
C 2.370 0.617 -1.255
C 0.407 0.950 -2.984
C 0.917 1.763 -5.427
C 3.391 2.250 -6.176
C 5.355 1.916 -4.465
C 4.841 1.104 -2.016
C 0.168 1.633 2.766
C -2.022 1.076 3.877
H -6.686 -3.446 3.322
H -7.002 -0.255 4.299
H -3.182 -2.147 5.942
H -2.326 -5.303 2.362
H 1.621 -4.295 0.364
H 3.610 -0.388 2.403
H -1.516 0.575 -2.399
H -0.618 2.021 -6.752
H 3.784 2.883 -8.077
H 7.282 2.286 -5.031
H 6.374 0.847 -0.686
H 0.846 3.563 2.782
H -3.097 2.562 4.788

# N#C[C@@H]1CC[C@H](S)C1=O

0.1340 hartree higher:
16
positions
N -0.644 -5.040 -4.520
C 0.555 -3.498 -2.915
C 1.159 -1.725 -0.955
C -0.137 -1.831 1.446
C 0.332 0.635 2.694
C -0.364 2.351 0.715
S -3.563 2.853 0.281
C 0.787 1.222 -1.733
O 1.126 1.983 -3.818
H 3.274 -1.839 -0.994
H -1.828 -2.482 1.661
H 0.951 -3.494 2.524
H -0.702 1.225 4.561
H 2.534 1.260 3.156
H 0.802 4.314 0.645
H -3.580 4.013 -2.059

Relaxed:
16
positions
N -0.588 -4.911 -4.378
C 0.203 -3.469 -2.941
C 1.157 -1.681 -1.083
C 0.008 -1.914 1.566
C 0.375 0.735 2.684
C -0.173 2.528 0.491
S -3.581 2.903 0.189
C 0.713 1.099 -1.840
O 1.055 1.977 -3.902
H 3.211 -1.893 -0.979
H -1.995 -2.357 1.411
H 0.914 -3.381 2.679
H -0.829 1.079 4.314
H 2.332 0.990 3.279
H 0.728 4.367 0.633
H -3.527 3.932 -2.123